Calculated geometry (gas phase, Å, at the energy minimum)

39
C10H18N4O5S2
H 0.424 1.307 0.215
C 1.311 0.675 0.248
H 2.632 -1.530 1.249
C 2.457 2.366 -0.890
H 2.897 -1.354 -0.487
O 2.174 0.979 -0.825
O -4.428 0.064 2.957
O -2.753 1.909 2.936
H -1.236 0.042 -3.851
N -1.009 -2.523 2.942
H 1.960 -2.720 0.124
C 0.917 -0.803 0.147
N -1.316 -0.786 -3.278
H 0.723 -2.989 1.945
H -2.130 -1.341 -3.497
C 3.346 2.614 -2.083
O -1.239 0.999 -1.536
C -0.065 -2.257 2.038
O -2.301 -1.199 -1.054
C -2.002 -0.483 2.287
H -4.016 0.231 0.339
C 0.323 -1.106 -1.245
H 3.589 3.672 -2.157
C 2.176 -1.662 0.267
S -1.267 -0.425 -1.675
C -1.999 -1.636 3.061
H 2.844 2.309 -3.000
H -2.792 -1.843 3.764
H 4.273 2.051 -1.991
N -3.663 1.047 0.824
H 2.949 2.683 0.036
C -0.084 -1.106 1.245
H 1.010 -0.726 -2.001
S -3.309 0.726 2.374
H 0.200 -2.180 -1.386
H 1.819 0.838 1.207
H 1.518 2.923 -0.977
H -2.872 1.446 0.329
N -1.059 -0.212 1.401
SMILES: CCOC[C@](C)(CS(N)(=O)=O)c1cncc(S(N)(=O)=O)n1

25
C10H9BN2O3
H -1.423 1.742 -3.900
H 2.787 0.566 -2.859
O -0.538 -1.503 4.113
H -2.661 -0.151 1.041
C -0.731 -0.540 1.950
C 0.900 0.413 -1.860
H 3.209 -0.635 1.028
H 1.275 -0.910 2.535
C -1.590 -0.164 0.890
H -2.771 -0.597 4.580
C 0.622 -0.605 1.728
H -2.927 0.256 3.100
C 2.550 -0.336 0.220
C 0.300 0.109 -0.599
N -2.493 -0.482 3.621
B 0.118 0.865 -3.144
C -1.223 -0.884 3.321
H -1.764 0.437 -1.146
N 3.110 -0.048 -0.928
O 0.594 0.642 -4.404
C 1.153 -0.280 0.462
C -1.095 0.151 -0.350
C 2.274 0.317 -1.937
H 1.393 0.117 -4.429
O -1.069 1.522 -3.034
SMILES: NC(=O)c1ccc2c(B(O)O)cncc2c1

33
C13H18O2
H 0.064 1.899 1.381
C -0.742 0.627 -0.154
C -1.770 -2.150 1.748
H 0.743 -3.220 2.738
O 1.446 3.110 -2.691
H -1.427 -3.183 1.756
C 0.707 2.264 -1.922
H -1.616 -2.022 -0.430
O 1.629 -1.686 3.681
H 1.314 -0.636 1.218
C -2.163 -1.544 0.382
C -0.768 0.403 -1.522
H 2.032 3.668 -4.526
H 1.781 1.917 -4.356
H 0.602 -2.061 0.494
H 1.342 3.330 -0.183
C 1.399 2.903 -4.088
H 2.227 -0.962 3.488
C -1.487 -0.230 0.823
H -0.612 -0.584 2.873
C 1.375 -2.376 2.464
C 0.028 1.700 0.316
H -1.357 -0.411 -1.922
H -0.107 1.005 -3.470
H -2.222 0.382 1.351
C 0.745 2.506 -0.546
H 0.381 3.012 -4.468
H -2.565 -2.035 2.483
C -0.055 1.212 -2.413
H -3.218 -1.506 0.121
C -0.692 -1.048 1.891
H 2.305 -2.779 2.052
C 0.682 -1.503 1.432
SMILES: COc1ccc([C@H]2CC[C@H]2CCO)cc1

33
C13H18O2
H -0.226 1.398 3.917
C -0.607 -0.397 0.215
C -1.730 -0.881 -1.884
O -0.751 -2.198 -3.545
H 0.407 -1.323 2.643
H -1.506 0.856 1.681
C -0.581 0.287 1.547
C 0.332 -2.993 -3.987
H 0.050 -3.365 -4.965
C 0.554 2.667 1.555
C -0.287 -0.506 2.844
C 0.332 2.886 0.065
C 0.619 1.200 1.916
C 0.472 -1.158 -0.230
H -0.273 3.139 2.097
H 1.328 -2.355 -1.786
H 1.246 -2.403 -4.071
C -0.639 -1.639 -2.311
H 1.529 0.757 1.504
H 1.082 1.319 -0.806
H 1.342 -1.279 0.403
H 0.388 3.947 -0.170
H 1.353 0.586 3.974
O 1.314 2.250 -0.740
C 0.455 0.737 3.379
H 0.504 -3.834 -3.313
C -1.706 -0.273 -0.641
H -1.137 -0.888 3.404
H 1.474 3.168 1.865
H -0.667 2.538 -0.216
H -2.559 0.314 -0.323
H -2.580 -0.781 -2.543
C 0.469 -1.777 -1.480
SMILES: COc1ccc([C@H]2CC[C@@H]2CCO)cc1

21
C7H10O4
H 0.342 1.455 2.595
H -1.775 1.192 -0.498
C -0.281 -0.939 0.233
H -1.375 2.219 0.883
C 0.247 0.436 2.221
C 0.918 -1.784 -1.914
H -0.514 -0.081 2.802
C -0.124 0.475 0.745
H 1.194 -0.080 2.371
H 1.078 2.199 0.291
O -1.324 -0.991 -1.949
O 0.735 -2.158 -3.177
C -0.339 -1.182 -1.275
H 1.918 0.667 0.012
H -0.186 -1.953 -3.405
O -0.406 -1.931 0.912
C -1.470 1.187 0.547
C 0.961 1.179 -0.073
O 1.957 -1.857 -1.324
H -2.252 0.705 1.132
H 0.694 1.240 -1.130
SMILES: CC(C)(C)C(=O)C(=O)C(=O)O

18
C6H7N5
N 2.699 -0.325 -0.963
C -0.317 -2.094 -1.030
H -0.253 -3.018 -1.590
H 2.391 1.429 0.188
C 0.810 -1.240 -0.900
N -1.951 1.977 1.458
N -1.455 -1.782 -0.473
C 1.963 0.533 -0.224
H -0.070 2.204 0.848
C -1.571 -0.612 0.237
H -2.546 -0.441 0.669
H 3.668 -0.225 -1.205
H -2.578 1.795 0.678
C 0.698 -0.036 -0.161
N -0.669 1.463 1.174
H -2.314 1.486 2.263
N 2.048 -1.410 -1.394
C -0.555 0.295 0.425
SMILES: NNc1cncc2n[nH]cc12